Conformers, computed (gas phase, atoms numbered as in the SMILES, hydrogens last, machine-learned potential, ±0.1 kcal/mol)

**C1CC[C@H]2CNCO[C@H]2CC1**

conformer	shape	energy above the lowest (kcal/mol)
1	C3 on C4 axial; C10 on C9 equatorial	0.00
2	C3 on C4 axial; C10 on C9 equatorial	0.52
3	differs in other angles	4.03
4	differs in other angles	5.01
5	differs in other angles	5.04

**C1CC[C@H]2CNN[C@H]2CC1**

conformer	shape	energy above the lowest (kcal/mol)
1	differs in other angles	0.00
2	differs in other angles	2.92
3	differs in other angles	3.55
4	differs in other angles	5.51

**C1CC[C@H]2CNN[C@@H]2CC1**

conformer	shape	energy above the lowest (kcal/mol)
1	differs in other angles	0.00
2	differs in other angles	3.05
3	differs in other angles	3.25
4	differs in other angles	4.80
5	differs in other angles	5.09

**C1CC[C@H]2CNS[C@H]2CC1**

conformer	shape	energy above the lowest (kcal/mol)
1	differs in other angles	0.00
2	differs in other angles	3.21
3	differs in other angles	5.52
4	differs in other angles	7.55

**C1CC[C@H]2CNSCC[C@H]2C1**

conformer	shape	energy above the lowest (kcal/mol)
1	C5 on C4 equatorial; C9 on C10 axial	0.00
2	C5 on C4 axial; C9 on C10 equatorial	0.88
3	C5 on C4 equatorial; C9 on C10 axial	2.94
4	differs in other angles	6.15
5	differs in other angles	6.26

**C1CC[C@H]2CNSCC[C@@H]2C1**

conformer	shape	energy above the lowest (kcal/mol)
1	C5 on C4 equatorial; C9 on C10 equatorial	0.00
2	C5 on C4 equatorial; C9 on C10 equatorial	1.75
3	C5 on C4 equatorial; C9 on C10 equatorial	2.50
4	differs in other angles	4.34
5	differs in other angles	8.52